Enthalpies of isomers of C11H16O2, computed (isolated molecules, 298.15 K, ±1 kJ/mol):

isomer                    ΔH relative to the lowest isomer listed (kJ/mol)
C=C(C)/C=C\C(=O)OCC1CCC1  27
C=C(C)/C=C/C(=O)OCC1CCC1  0